## Reaction energies, calculated (gas phase, 298.15 K, ±0.04 eV)

reaction	heat of reaction (eV)	ΔG (eV)
O=CCC=CB(O)O + Br = O=CCC(Br)CB(O)O	-0.722	-0.186
O=CCC=CB(O)O + CO = COC(O)CC=CB(O)O	-0.598	-0.022
O=CCC=CB(O)O + O = O=CCCC(O)B(O)O	-0.300	0.215
O=CCC=CB(O)O + Cl = O=CCCC(Cl)B(O)O	-0.597	-0.069
COc1cncc(Cc2ccccc2)c1 + C = COc1cncc(C)c1 + Cc1ccccc1	0.128	-0.039
COc1cncc(Cc2ccccc2)c1 + ClCl = COc1cncc(C(Cl)c2ccccc2)c1 + Cl	-1.206	-1.173
COc1cncc(Cc2ccccc2)c1 + ClCl = ClCOc1cncc(Cc2ccccc2)c1 + Cl	-1.306	-1.271
COc1cncc(Cc2ccccc2)c1 + O[N+](=O)[O-] = COc1cnc([N+](=O)[O-])c(Cc2ccccc2)c1 + O	-1.233	-1.171
O=[N+]([O-])N1CCC(c2ccccc2)CC1 + O[N+](=O)[O-] = O=[N+]([O-])c1ccc(C2CCN([N+](=O)[O-])CC2)cc1 + O	-1.318	-1.251
O=[N+]([O-])N1CCC(c2ccccc2)CC1 + ClCl = O=[N+]([O-])N1CCC(c2ccccc2Cl)CC1 + Cl	-1.241	-1.226
O=[N+]([O-])N1CCC(c2ccccc2)CC1 + ClCl = O=[N+]([O-])N1CCC(c2cccc(Cl)c2)CC1 + Cl	-1.262	-1.252
O=[N+]([O-])N1CCC(c2ccccc2)CC1 + ClCl = O=[N+]([O-])N1CCC(Cl)(c2ccccc2)CC1 + Cl	-1.295	-1.261
CC(=O)Oc1ccc2ccc(C3CC3)nc2c1 + ClCl = CC(=O)Oc1ccc2ccc(C3(Cl)CC3)nc2c1 + Cl	-1.211	-1.165
CC(=O)Oc1ccc2ccc(C3CC3)nc2c1 + O[N+](=O)[O-] = CC(=O)Oc1cc2nc(C3CC3)ccc2cc1[N+](=O)[O-] + O	-1.150	-1.058
CC(=O)Oc1ccc2ccc(C3CC3)nc2c1 + O = CC(=O)O + Oc1ccc2ccc(C3CC3)nc2c1	-0.122	-0.179
CC(=O)Oc1ccc2ccc(C3CC3)nc2c1 + C = CC + O=COc1ccc2ccc(C3CC3)nc2c1	0.444	0.433